# Calculated bonds broken and formed (gas phase, 298.15 K, bond dissociation enthalpies in kcal/mol, machine-learned potential, ±0.5 kcal/mol)

O=CC1(Cl)CCCC1 + ClCl (chlorine) -> O=CC1(Cl)CCC(Cl)C1 + Cl (hydrogen chloride): ΔH -30.5 kcal/mol
  broken: C-H in O=CC1(Cl)CCCC1 97.1, Cl-Cl in ClCl (chlorine) 57.8
  formed: C-Cl in O=CC1(Cl)CCC(Cl)C1 82.4, H-Cl in Cl (hydrogen chloride) 103.0